Vibrations, computed (isolated molecules, harmonic)

CC(=O)CC[C@@H](N)O, C5H11NO2:

Frequencies (harmonic, cm-1): 49, 107, 135, 143, 190, 258, 323, 380, 425, 476, 506, 538, 578, 627, 768, 808, 884, 921, 948, 997, 1035, 1068, 1105, 1140, 1175, 1191, 1266, 1274, 1341, 1357, 1382, 1402, 1411, 1462, 1470, 1481, 1486, 1499, 1673, 1756, 3031, 3040, 3044, 3064, 3094, 3109, 3124, 3166, 3502, 3588, 3734
Zero-point energy: 103.7 kcal/mol
Entropy at 298.15 K (vibrations below 60 cm^-1 counted as 60): 391.7 J/(mol K)
Rotational constants (GHz): 3.682, 1.242, 1.114

CC(=O)Nc1ccc2ccc(C(=O)O)cc2n1, C12H10N2O3:

Frequencies (harmonic, cm-1): 27, 38, 50, 71, 92, 106, 154, 180, 236, 266, 307, 320, 356, 412, 424, 480, 510, 516, 548, 578, 604, 618, 634, 644, 657, 696, 729, 774, 787, 798, 813, 838, 880, 937, 939, 966, 992, 1011, 1015, 1035, 1059, 1096, 1142, 1158, 1200, 1229, 1247, 1274, 1294, 1345, 1370, 1396, 1405, 1425, 1438, 1479, 1487, 1497, 1548, 1555, 1619, 1652, 1670, 1766, 1797, 3057, 3134, 3165, 3183, 3186, 3218, 3225, 3257, 3619, 3782
Zero-point energy: 128.7 kcal/mol
Entropy at 298.15 K (vibrations below 60 cm^-1 counted as 60): 510.1 J/(mol K)
Rotational constants (GHz): 1.353, 0.205, 0.178

C#CCC[C@@H](C)OC(=O)COC(F)(F)F, C9H11F3O3:

Frequencies (harmonic, cm-1): 19, 23, 37, 47, 80, 91, 111, 149, 189, 222, 236, 257, 272, 306, 335, 383, 427, 446, 461, 508, 569, 585, 618, 629, 648, 657, 680, 736, 797, 843, 869, 898, 943, 961, 986, 1044, 1049, 1107, 1137, 1142, 1170, 1191, 1226, 1233, 1252, 1279, 1324, 1341, 1346, 1364, 1394, 1415, 1421, 1429, 1480, 1486, 1492, 1498, 1511, 1831, 2175, 3045, 3048, 3058, 3087, 3088, 3097, 3106, 3126, 3144, 3144, 3462
Zero-point energy: 122.6 kcal/mol
Entropy at 298.15 K (vibrations below 60 cm^-1 counted as 60): 531.6 J/(mol K)
Rotational constants (GHz): 1.256, 0.253, 0.240

C/C(=C/CCO)C(=O)O, C6H10O3:

Frequencies (harmonic, cm-1): 55, 96, 138, 158, 192, 242, 295, 302, 371, 423, 499, 506, 550, 604, 632, 761, 794, 864, 899, 942, 986, 1062, 1077, 1117, 1128, 1157, 1195, 1255, 1276, 1338, 1367, 1385, 1415, 1427, 1457, 1488, 1492, 1505, 1528, 1702, 1770, 3010, 3047, 3050, 3069, 3115, 3116, 3137, 3143, 3752, 3770
Zero-point energy: 99.6 kcal/mol
Entropy at 298.15 K (vibrations below 60 cm^-1 counted as 60): 402.2 J/(mol K)
Rotational constants (GHz): 2.537, 1.143, 0.924

C/C(=C\CCO)C(=O)O, C6H10O3:

Frequencies (harmonic, cm-1): 40, 64, 78, 115, 154, 228, 288, 332, 348, 407, 417, 487, 538, 586, 625, 751, 776, 876, 897, 947, 980, 1044, 1070, 1088, 1121, 1141, 1197, 1220, 1260, 1347, 1384, 1386, 1402, 1424, 1442, 1483, 1486, 1504, 1518, 1702, 1789, 3014, 3049, 3055, 3110, 3116, 3119, 3164, 3176, 3783, 3814
Zero-point energy: 99.1 kcal/mol
Entropy at 298.15 K (vibrations below 60 cm^-1 counted as 60): 417.9 J/(mol K)
Rotational constants (GHz): 2.929, 0.878, 0.794

COC(=O)[C@@H]1[C@@H](C)[C@@H](SCc2c(P(C)C)coc2C)C[C@H]1C(=O)O, C17H25O5PS:

Frequencies (harmonic, cm-1): 20, 28, 30, 41, 46, 62, 70, 86, 91, 95, 122, 133, 150, 156, 162, 163, 184, 186, 197, 217, 228, 237, 248, 256, 270, 282, 286, 317, 336, 340, 351, 375, 394, 437, 470, 476, 488, 531, 598, 618, 627, 638, 657, 679, 691, 694, 726, 730, 758, 771, 776, 785, 799, 828, 834, 882, 889, 900, 918, 927, 950, 951, 964, 975, 1010, 1017, 1038, 1049, 1065, 1080, 1098, 1138, 1139, 1156, 1166, 1180, 1185, 1196, 1200, 1212, 1224, 1238, 1240, 1248, 1279, 1291, 1294, 1297, 1310, 1319, 1325, 1336, 1351, 1376, 1383, 1395, 1416, 1423, 1433, 1466, 1469, 1474, 1479, 1480, 1486, 1488, 1495, 1496, 1499, 1506, 1507, 1509, 1554, 1662, 1785, 1796, 3013, 3026, 3030, 3040, 3042, 3048, 3052, 3066, 3066, 3076, 3107, 3108, 3110, 3116, 3116, 3117, 3123, 3125, 3133, 3138, 3148, 3151, 3180, 3280, 3773
Zero-point energy: 252.4 kcal/mol
Entropy at 298.15 K (vibrations below 60 cm^-1 counted as 60): 736.2 J/(mol K)
Rotational constants (GHz): 0.341, 0.129, 0.110